Calculated geometry of FC(F)(F)/C=C\c1cccc([C@@H]2CO2)c1, C11H9F3O (isolated molecules, Å, at the energy minimum)

Rotational constants (GHz): 0.847, 0.457, 0.329

24
FC(F)(F)/C=C\c1cccc([C@@H]2CO2)c1
H -1.79 -3.34 1.77
H -3.13 -1.28 1.27
H -0.28 -2.49 1.15
C -2.13 -1.35 0.86
F 4.00 -1.17 -0.99
C 0.30 1.19 -0.52
H 1.50 2.21 -2.00
C 1.45 1.29 -1.42
O -1.98 -2.39 -0.12
C -1.91 1.11 1.18
F 2.37 -0.83 0.38
F 2.03 -1.89 -1.47
C -0.37 -0.01 -0.28
C 2.45 0.43 -1.63
H 0.31 3.30 -0.12
C -1.46 -0.06 0.58
H 3.21 0.66 -2.36
H -0.06 -0.92 -0.78
H -2.77 1.07 1.84
C -0.18 2.36 0.08
C -1.27 2.32 0.94
C -1.36 -2.56 1.16
H -1.63 3.22 1.40
C 2.70 -0.86 -0.92